**Calculated conformers (isolated molecules, atoms numbered as in the SMILES, hydrogens last, ±0.4 kJ/mol)**

CC(=O)[C@H]1CCCC[C@@H]2CSN(CCc3ccccc3)[C@@H]21:

conformer: shape, relative energy (kJ/mol)
- 1: C1-C2-C4-C5 105°; S11-N12-C13-C14 -67°; N12-C13-C14-C15 -58°; C13-C14-C15-C16 111°, 0.00
- 2: C1-C2-C4-C5 130°; S11-N12-C13-C14 -167°; N12-C13-C14-C15 -82°; C13-C14-C15-C16 -59°, 5.77
- 3: C1-C2-C4-C5 121°; S11-N12-C13-C14 -64°; N12-C13-C14-C15 -55°; C13-C14-C15-C16 -66°, 8.84
- 4: C1-C2-C4-C5 125°; S11-N12-C13-C14 -158°; N12-C13-C14-C15 -178°; C13-C14-C15-C16 -90°, 9.69

CC(=O)[C@H]1CCCCC[C@@H]1C(F)F:

- 1: C1-C2-C4-C5 91°; C9-C10-C11-F12 -178°, 0.00
- 2: C1-C2-C4-C5 83°; C9-C10-C11-F12 -59°, 2.73
- 3: C1-C2-C4-C5 95°; C9-C10-C11-F12 -180°, 3.37
- 4: C1-C2-C4-C5 88°; C9-C10-C11-F12 -61°, 6.92
- 5: C1-C2-C4-C5 101°; C9-C10-C11-F12 45°, 9.76